## Calculated tautomers (gas phase, 298.15 K, from a machine-learned potential, ±2 kJ/mol)

| tautomer A | tautomer B | ΔH (A to B) (kJ/mol) | ΔG (A to B) (kJ/mol) | B at equilibrium (%) |
| --- | --- | --- | --- | --- |
| C=CCC(O)=NCC#N | C=CCC(=O)NCC#N | -53 | -56 | >99 |
| C=CC=C(O)NCC#N | C=CCC(=O)NCC#N | -80 | -82 | >99 |
| C=C(O)Nc1ccc2cccc(Br)c2c1 | CC(=O)Nc1ccc2cccc(Br)c2c1 | -99 | -102 | >99 |
| CC(O)=Nc1ccc2cccc(Br)c2c1 | CC(=O)Nc1ccc2cccc(Br)c2c1 | -39 | -42 | >99 |